Calculated deprotonation enthalpies of C#CCC=CCO (gas phase, 298.15 K, ±0.4 kcal/mol)

ion formed,atom,deprotonation enthalpy (kcal/mol)
C#CCC=CC[O-],O,372.1
[C-]#CCC=CCO,C,375.9